Computed heats of reaction (isolated molecules, 298.15 K, from a machine-learned potential, ±0.03 eV):

reaction: type | reaction enthalpy (eV)
- CC(C)(C)C1CCCCC1Cl -> CC(C)(C)C1=CCCCC1 + hydrogen chloride, Cl: loss of hydrogen chloride | 0.565
- CC(C)(C)C1CCCCC1Cl + water, O -> CC(C)(C)C1CCCCC1O + hydrogen chloride, Cl: exchange of chlorine for hydroxyl | 0.247
- CC(C)(C)C1CCCCC1Cl -> CC(C)(C)C1C=CCCC1 + hydrogen chloride, Cl: loss of hydrogen chloride | 0.625
- CC(C)(C)C1CCCCC1Cl + methane, C -> isobutane, CC(C)C + CC1CCCCC1Cl: exchange of groups with methane | 0.012
- CC(C)(C)C1CCCCC1Cl + methane, C -> ethane, CC + CC(C)C1CCCCC1Cl: exchange of groups with methane | 0.095
- CC(C)(C)C1CCCCC1Cl + chlorine, ClCl -> CC(C)(CCl)C1CCCCC1Cl + hydrogen chloride, Cl: chlorination of a saturated carbon | -1.285
- CC(C)(C)C1CCCCC1Cl + chlorine, ClCl -> CC(C)(C)C1CCCCC1(Cl)Cl + hydrogen chloride, Cl: chlorination of a saturated carbon | -1.037
- CC(C)(C)C1CCCC(Cl)O1 -> CC(C)(C)C1CCC=CO1 + hydrogen chloride, Cl: loss of hydrogen chloride | 0.666
- CC(C)(C)C1CCCC(Cl)O1 + chlorine, ClCl -> CC(C)(C)C1(Cl)CCCC(Cl)O1 + hydrogen chloride, Cl: chlorination of a saturated carbon | -1.329
- CC(C)(C)C1CCCC(Cl)O1 + water, O -> CC(C)(C)C1CCCC(O)O1 + hydrogen chloride, Cl: exchange of chlorine for hydroxyl | 0.064
- CC(C)(C)C1CCCC(Cl)O1 + chlorine, ClCl -> CC(C)(C)C1CCCC(Cl)(Cl)O1 + hydrogen chloride, Cl: chlorination of a saturated carbon | -1.235
- CC(C)(C)C1CCCC(Cl)O1 + methane, C -> isobutane, CC(C)C + CC1CCCC(Cl)O1: exchange of groups with methane | 0.157
- CC(C)(C)C1CCCC(Cl)O1 + methane, C -> ethane, CC + CC(C)C1CCCC(Cl)O1: exchange of groups with methane | 0.209
- C=Cc1ccc(C(C)(C)C)s1 + hydrogen bromide, Br -> CC(C)(C)c1ccc(CCBr)s1: addition of hydrogen bromide to the C=C bond | -0.596
- C=Cc1ccc(C(C)(C)C)s1 + nitric acid, O[N+](=O)[O-] -> C=Cc1cc([N+](=O)[O-])c(C(C)(C)C)s1 + water, O: nitration of the aromatic ring with nitric acid | -1.102
- C=Cc1ccc(C(C)(C)C)s1 + water, O -> CC(O)c1ccc(C(C)(C)C)s1: addition of water to the C=C bond | -0.376
- C=Cc1ccc(C(C)(C)C)s1 + bromine, BrBr -> CC(C)(C)c1ccc(C(Br)CBr)s1: addition of bromine to the C=C bond | -1.099
- C=Cc1ccc(C(C)(C)C)s1 + hydrogen, [H][H] -> CCc1ccc(C(C)(C)C)s1: hydrogenation of the C=C bond | -1.169
- C=Cc1ccc(C(C)(C)C)s1 + chlorine, ClCl -> C=Cc1sc(C(C)(C)C)cc1Cl + hydrogen chloride, Cl: chlorination of the aromatic ring | -1.245
- C=Cc1ccc(C(C)(C)C)s1 + methane, C -> ethylene, C=C + Cc1ccc(C(C)(C)C)s1: exchange of groups with methane | 0.356
- C=Cc1ccc(C(C)(C)C)s1 + hydrogen bromide, Br -> CC(Br)c1ccc(C(C)(C)C)s1: addition of hydrogen bromide to the C=C bond | -0.661
- CC1CCCC(C(C)(C)C)N1 + methane, C -> ethane, CC + CC1CCCC(C(C)C)N1: exchange of groups with methane | 0.185
- CC1CCCC(C(C)(C)C)N1 + chlorine, ClCl -> CC1NC(C(C)(C)C)CCC1Cl + hydrogen chloride, Cl: chlorination of a saturated carbon | -1.391
- CC1CCCC(C(C)(C)C)N1 + chlorine, ClCl -> CC1CCCC(C(C)(C)CCl)N1 + hydrogen chloride, Cl: chlorination of a saturated carbon | -1.244